# Electron affinities of radicals (calculated, isolated molecules, 298.15 K, machine-learned potential, ±0.02 eV)

radical: anion; electron affinity (eV)
[CH2]C(=O)C(=O)CP(C)C: [CH2-]C(=O)C(=O)CP(C)C; 2.483
CC(=O)C(=O)[CH]P(C)C: CC(=O)C(=O)[CH-]P(C)C; 2.416
CC(C)C[C](C=O)N=O: CC(C)C[C-](C=O)N=O; 2.233
c1ncc2c(n1)[N]C2: c1ncc2c(n1)[N-]C2; 2.633
[C]#CCNCC1CC1: [C-]#CCNCC1CC1; 3.062
C#CC[N]CC1CC1: C#CC[N-]CC1CC1; 1.162
COC([O])C=CCF: COC([O-])C=CCF; 2.725
[CH2]C(=O)CCSCCO: [CH2-]C(=O)CCSCCO; 2.580
CC(=O)[CH]CSCCO: CC(=O)[CH-]CSCCO; 2.570
CC(=O)CCSCC[O]: CC(=O)CCSCC[O-]; 2.595
[NH]CC1C=CCC=C1: [NH-]CC1C=CCC=C1; 0.905
C=C[CH]C(=O)NCC=O: C=C[CH-]C(=O)NCC=O; 1.836
C=CCC(=O)[N]CC=O: C=CCC(=O)[N-]CC=O; 3.222
C=CCC(=O)N[CH]C=O: C=CCC(=O)N[CH-]C=O; 1.905
[NH]c1cc(CO)ccn1: [NH-]c1cc(CO)ccn1; 2.181
Nc1cc(C[O])ccn1: Nc1cc(C[O-])ccn1; 2.326
[C]#COc1cnc(O)s1: [C-]#COc1cnc(O)s1; 3.240
C#COc1cnc([O])s1: C#COc1cnc([O-])s1; 2.784
FC1=C(Br)[N]N=C1: Fc1cn[n-]c1Br; 3.400